**Bond lengths and angles, computed (gas phase, atoms numbered as in the SMILES, hydrogens last)**

OC/C=C\[SiH3]:

{"bond": "O1-C2", "length_angstrom": 1.416}
{"bond": "C2-C3", "length_angstrom": 1.498}
{"bond": "C3=C4", "length_angstrom": 1.338}
{"bond": "C4-Si5", "length_angstrom": 1.868}

{"angle": "O1-C2-C3", "value_degrees": 113.1}
{"angle": "C2-C3-C4", "value_degrees": 125.3}
{"angle": "C3-C4-Si5", "value_degrees": 128.2}

OC/C=C\c1ccco1:

{"bond": "O1-C2", "length_angstrom": 1.422}
{"bond": "C2-C3", "length_angstrom": 1.505}
{"bond": "C3=C4", "length_angstrom": 1.342}
{"bond": "C4-C5", "length_angstrom": 1.444}
{"bond": "C5:C6", "length_angstrom": 1.364}
{"bond": "C6:C7", "length_angstrom": 1.428}
{"bond": "C7:C8", "length_angstrom": 1.354}
{"bond": "C8:O9", "length_angstrom": 1.362}
{"bond": "O9:C5", "length_angstrom": 1.370}

{"angle": "O1-C2-C3", "value_degrees": 113.1}
{"angle": "C2-C3-C4", "value_degrees": 125.9}
{"angle": "C3-C4-C5", "value_degrees": 127.9}
{"angle": "C4-C5-C6", "value_degrees": 131.0}
{"angle": "C4-C5-O9", "value_degrees": 119.6}
{"angle": "C6-C5-O9", "value_degrees": 109.4}
{"angle": "C5-C6-C7", "value_degrees": 106.8}
{"angle": "C6-C7-C8", "value_degrees": 106.1}
{"angle": "C7-C8-O9", "value_degrees": 110.6}
{"angle": "C8-O9-C5", "value_degrees": 107.1}

OC/C=C/c1ccncc1:

{"bond": "O1-C2", "length_angstrom": 1.422}
{"bond": "C2-C3", "length_angstrom": 1.494}
{"bond": "C3=C4", "length_angstrom": 1.338}
{"bond": "C4-C5", "length_angstrom": 1.467}
{"bond": "C5:C6", "length_angstrom": 1.394}
{"bond": "C6:C7", "length_angstrom": 1.390}
{"bond": "C7:N8", "length_angstrom": 1.333}
{"bond": "N8:C9", "length_angstrom": 1.338}
{"bond": "C9:C10", "length_angstrom": 1.386}
{"bond": "C10:C5", "length_angstrom": 1.397}

{"angle": "O1-C2-C3", "value_degrees": 111.7}
{"angle": "C2-C3-C4", "value_degrees": 122.9}
{"angle": "C3-C4-C5", "value_degrees": 126.4}
{"angle": "C4-C5-C6", "value_degrees": 119.5}
{"angle": "C4-C5-C10", "value_degrees": 123.8}
{"angle": "C6-C5-C10", "value_degrees": 116.7}
{"angle": "C5-C6-C7", "value_degrees": 119.7}
{"angle": "C6-C7-N8", "value_degrees": 123.8}
{"angle": "C7-N8-C9", "value_degrees": 116.4}
{"angle": "N8-C9-C10", "value_degrees": 124.2}
{"angle": "C9-C10-C5", "value_degrees": 119.3}